Proton affinities of CSC(N)C(=O)OCC(=O)O (calculated, gas phase, 298.15 K, machine-learned potential, ±0.02 eV):

ion formed: atom; proton affinity (eV)
CSC([NH3+])C(=O)OCC(=O)O: N; 9.404
C[SH+]C(N)C(=O)OCC(=O)O: S; 8.982
CSC(N)C(=[OH+])OCC(=O)O: O; 8.880